Conformers (calculated, gas phase, atoms numbered as in the SMILES, hydrogens last, ±0.1 kcal/mol)

SC/N=C\c1ccncc1

| conformer | shape | energy above the lowest (kcal/mol) |
| --- | --- | --- |
| 1 | H11-S1-C2-N3 56°; S1-C2-N3-C4 103°; N3-C4-C5-C6 -49° | 0.00 |
| 2 | H11-S1-C2-N3 55°; S1-C2-N3-C4 131°; N3-C4-C5-C6 46° | 1.32 |
| 3 | H11-S1-C2-N3 -57°; S1-C2-N3-C4 -102°; N3-C4-C5-C6 -80° | 1.43 |
| 4 | H11-S1-C2-N3 -177°; S1-C2-N3-C4 -105°; N3-C4-C5-C6 -138° | 1.63 |
| 5 | H11-S1-C2-N3 76°; S1-C2-N3-C4 -97°; N3-C4-C5-C6 105° | 1.97 |

[SiH3]/C=N\CBr

| conformer | shape | energy above the lowest (kcal/mol) |
| --- | --- | --- |
| 1 | C2-N3-C4-Br5 0° | 0.00 |
| 2 | C2-N3-C4-Br5 180° | 4.52 |

[SiH3]/C=N\CCCl

| conformer | shape | energy above the lowest (kcal/mol) |
| --- | --- | --- |
| 1 | C2-N3-C4-C5 122°; N3-C4-C5-Cl6 -70° | 0.00 |
| 2 | C2-N3-C4-C5 -115°; N3-C4-C5-Cl6 70° | 0.12 |
| 3 | C2-N3-C4-C5 140°; N3-C4-C5-Cl6 178° | 0.44 |
| 4 | C2-N3-C4-C5 -180°; N3-C4-C5-Cl6 180° | 0.80 |
| 5 | C2-N3-C4-C5 179°; N3-C4-C5-Cl6 179° | 1.53 |

[SiH3]/C=N/CCc1ccccc1

| conformer | shape | energy above the lowest (kcal/mol) |
| --- | --- | --- |
| 1 | C2-N3-C4-C5 -108°; N3-C4-C5-C6 66°; C4-C5-C6-C7 84° | 0.00 |
| 2 | C2-N3-C4-C5 106°; N3-C4-C5-C6 -67°; C4-C5-C6-C7 -85° | 0.02 |
| 3 | C2-N3-C4-C5 109°; N3-C4-C5-C6 -65°; C4-C5-C6-C7 97° | 0.02 |
| 4 | C2-N3-C4-C5 -110°; N3-C4-C5-C6 65°; C4-C5-C6-C7 -93° | 0.38 |
| 5 | C2-N3-C4-C5 121°; N3-C4-C5-C6 175°; C4-C5-C6-C7 -80° | 0.95 |

[SiH3]/C=N/CCl

| conformer | shape | energy above the lowest (kcal/mol) |
| --- | --- | --- |
| 1 | C2-N3-C4-Cl5 -117° | 0.00 |
| 2 | C2-N3-C4-Cl5 179° | 2.42 |

[SiH3]C/N=C/Cc1ccccc1

| conformer | shape | energy above the lowest (kcal/mol) |
| --- | --- | --- |
| 1 | Si1-C2-N3-C4 -110°; N3-C4-C5-C6 -114°; C4-C5-C6-C7 -113° | 0.00 |
| 2 | Si1-C2-N3-C4 111°; N3-C4-C5-C6 115°; C4-C5-C6-C7 -63° | 0.00 |
| 3 | Si1-C2-N3-C4 -112°; N3-C4-C5-C6 117°; C4-C5-C6-C7 109° | 0.21 |
| 4 | Si1-C2-N3-C4 108°; N3-C4-C5-C6 -118°; C4-C5-C6-C7 -118° | 0.22 |